Computed enthalpies of homolysis (isolated molecules, 298.15 K, machine-learned potential, ±0.02 eV)

C#Cc1cncc(-c2ccccc2)c1

bond	radicals formed	enthalpy of homolysis (eV)
C-H	C#Cc1cn[c]c(-c2ccccc2)c1 + hydrogen atom ([H])	4.643
C-H	C#Cc1[c]ncc(-c2ccccc2)c1 + hydrogen atom ([H])	4.707
C-H	C#Cc1cncc(-c2[c]cccc2)c1 + hydrogen atom ([H])	4.885
C-H	C#Cc1cncc(-c2c[c]ccc2)c1 + hydrogen atom ([H])	4.890
C-H	C#Cc1cncc(-c2cc[c]cc2)c1 + hydrogen atom ([H])	4.903
C-H	C#Cc1[c]c(-c2ccccc2)cnc1 + hydrogen atom ([H])	4.917
C-C	C#Cc1c[c]cnc1 + phenyl radical ([c]1ccccc1)	5.141
C-H	[C]#Cc1cncc(-c2ccccc2)c1 + hydrogen atom ([H])	5.697
C-C	[C]#C + [c]1cncc(-c2ccccc2)c1	6.059

C#Cc1cncc(C#N)c1

bond	radicals formed	enthalpy of homolysis (eV)
C-H	C#Cc1[c]ncc(C#N)c1 + hydrogen atom ([H])	4.727
C-H	C#Cc1cn[c]c(C#N)c1 + hydrogen atom ([H])	4.733
C-H	C#Cc1[c]c(C#N)cnc1 + hydrogen atom ([H])	5.000
C-C	C#Cc1c[c]cnc1 + [C]#N	5.727
C-H	[C]#Cc1cncc(C#N)c1 + hydrogen atom ([H])	5.765
C-C	[C]#C + N#Cc1c[c]cnc1	6.058

C#Cc1cncc(C(=O)O)c1

bond	radicals formed	enthalpy of homolysis (eV)
C-C	C#Cc1c[c]cnc1 + O=[C]O	4.603
C-H	C#Cc1[c]ncc(C(=O)O)c1 + hydrogen atom ([H])	4.706
C-H	C#Cc1cn[c]c(C(=O)O)c1 + hydrogen atom ([H])	4.717
C-O	C#Cc1cncc([C]=O)c1 + hydroxyl radical ([OH])	4.773
O-H	C#Cc1cncc(C([O])=O)c1 + hydrogen atom ([H])	4.799
C-H	C#Cc1[c]c(C(=O)O)cnc1 + hydrogen atom ([H])	4.979
C-H	[C]#Cc1cncc(C(=O)O)c1 + hydrogen atom ([H])	5.739
C-C	[C]#C + O=C(O)c1c[c]cnc1	6.059

C#Cc1cncc(C(F)(F)F)c1

bond	radicals formed	enthalpy of homolysis (eV)
C-H	C#Cc1cn[c]c(C(F)(F)F)c1 + hydrogen atom ([H])	4.705
C-H	C#Cc1[c]ncc(C(F)(F)F)c1 + hydrogen atom ([H])	4.720
C-C	C#Cc1c[c]cnc1 + F[C](F)F	4.735
C-H	C#Cc1[c]c(C(F)(F)F)cnc1 + hydrogen atom ([H])	4.981
C-F	C#Cc1cncc([C](F)F)c1 + fluorine atom ([F])	5.153
C-H	[C]#Cc1cncc(C(F)(F)F)c1 + hydrogen atom ([H])	5.748
C-C	[C]#C + FC(F)(F)c1c[c]cnc1	6.065

C#Cc1cncc(C(N)=O)c1

bond	radicals formed	enthalpy of homolysis (eV)
C-N	C#Cc1cncc([C]=O)c1 + amino radical ([NH2])	4.294
C-C	C#Cc1c[c]cnc1 + N[C]=O	4.350
C-H	C#Cc1cn[c]c(C(N)=O)c1 + hydrogen atom ([H])	4.560
C-H	C#Cc1[c]ncc(C(N)=O)c1 + hydrogen atom ([H])	4.712
N-H	C#Cc1cncc(C([NH])=O)c1 + hydrogen atom ([H])	4.819
C-H	C#Cc1[c]c(C(N)=O)cnc1 + hydrogen atom ([H])	4.855
C-H	[C]#Cc1cncc(C(N)=O)c1 + hydrogen atom ([H])	5.733
C-C	[C]#C + NC(=O)c1c[c]cnc1	6.054

C#Cc1cncc(C)c1

bond	radicals formed	enthalpy of homolysis (eV)
C-H	C#Cc1cncc([CH2])c1 + hydrogen atom ([H])	3.908
C-C	C#Cc1c[c]cnc1 + methyl radical ([CH3])	4.516
C-H	C#Cc1cn[c]c(C)c1 + hydrogen atom ([H])	4.648
C-H	C#Cc1[c]ncc(C)c1 + hydrogen atom ([H])	4.697
C-H	C#Cc1[c]c(C)cnc1 + hydrogen atom ([H])	4.903
C-H	[C]#Cc1cncc(C)c1 + hydrogen atom ([H])	5.692
C-C	[C]#C + Cc1c[c]cnc1	6.053

C#Cc1cncc(C=O)c1

bond	radicals formed	enthalpy of homolysis (eV)
C-H	C#Cc1cncc([C]=O)c1 + hydrogen atom ([H])	3.938
C-C	C#Cc1c[c]cnc1 + formyl radical ([CH]=O)	4.237
C-H	C#Cc1[c]ncc(C=O)c1 + hydrogen atom ([H])	4.712
C-H	C#Cc1cn[c]c(C=O)c1 + hydrogen atom ([H])	4.748
C-H	C#Cc1[c]c(C=O)cnc1 + hydrogen atom ([H])	4.942
C-H	[C]#Cc1cncc(C=O)c1 + hydrogen atom ([H])	5.736
C-C	[C]#C + O=Cc1c[c]cnc1	6.029

C#Cc1cncc(CC)c1

bond	radicals formed	enthalpy of homolysis (eV)
C-C	C#Cc1cncc([CH2])c1 + methyl radical ([CH3])	3.388
C-H	C#Cc1cncc([CH]C)c1 + hydrogen atom ([H])	3.798
C-H	C#Cc1cncc(C[CH2])c1 + hydrogen atom ([H])	4.413
C-C	C#Cc1c[c]cnc1 + ethyl radical ([CH2]C)	4.475
C-H	C#Cc1cn[c]c(CC)c1 + hydrogen atom ([H])	4.650
C-H	C#Cc1[c]ncc(CC)c1 + hydrogen atom ([H])	4.700
C-H	C#Cc1[c]c(CC)cnc1 + hydrogen atom ([H])	4.904
C-H	[C]#Cc1cncc(CC)c1 + hydrogen atom ([H])	5.691
C-C	[C]#C + CCc1c[c]cnc1	6.058